Bond dissociation enthalpies of CC(=O)c1cc(N)[nH]n1 (calculated, isolated molecules, 298.15 K, from a machine-learned potential, ±2 kJ/mol)

bond: radicals formed | bond dissociation enthalpy (kJ/mol)
N-H: CC(=O)c1cc([NH])[nH]n1 + hydrogen atom ([H]) | 358
C-C: methyl radical ([CH3]) + Nc1cc([C]=O)n[nH]1 | 366
N-H: CC(=O)C1=N[N]C(N)=C1 + hydrogen atom ([H]) | 382
C-H: [CH2]C(=O)c1cc(N)[nH]n1 + hydrogen atom ([H]) | 401
C-C: acetyl radical (C[C]=O) + Nc1c[c]n[nH]1 | 435
C-N: CC(=O)c1c[c][nH]n1 + amino radical ([NH2]) | 458
C-H: CC(=O)c1[c]c(N)[nH]n1 + hydrogen atom ([H]) | 511